# Conformers, calculated (isolated molecules, atoms numbered as in the SMILES, hydrogens last, ±0.4 kJ/mol)

## C=CO[C@H](/C=C\C(F)F)c1ccc(C)cc1

conformer	shape	relative energy (kJ/mol)
1	C1-C2-O3-C4 -5°; C2-O3-C4-C5 -165°; O3-C4-C5-C6 130°; C5-C6-C7-F8 -149°; O3-C4-C10-C11 -158°	0.00
2	C1-C2-O3-C4 2°; C2-O3-C4-C5 -77°; O3-C4-C5-C6 139°; C5-C6-C7-F8 -129°; O3-C4-C10-C11 -170°	2.54
3	C1-C2-O3-C4 -4°; C2-O3-C4-C5 -164°; O3-C4-C5-C6 -9°; C5-C6-C7-F8 123°; O3-C4-C10-C11 40°	3.35
4	C1-C2-O3-C4 -5°; C2-O3-C4-C5 -164°; O3-C4-C5-C6 -9°; C5-C6-C7-F8 120°; O3-C4-C10-C11 -148°	3.37
5	C1-C2-O3-C4 -4°; C2-O3-C4-C5 -166°; O3-C4-C5-C6 132°; C5-C6-C7-F8 26°; O3-C4-C10-C11 -154°	3.64

## C=CO[C@H](/C=C/C(F)F)c1ccc(OC)cc1

conformer	shape	relative energy (kJ/mol)
1	C1-C2-O3-C4 -3°; C2-O3-C4-C5 -165°; O3-C4-C5-C6 -2°; C5-C6-C7-F8 -123°; O3-C4-C10-C11 -144°	0.00
2	C1-C2-O3-C4 -4°; C2-O3-C4-C5 -165°; O3-C4-C5-C6 125°; C5-C6-C7-F8 -122°; O3-C4-C10-C11 29°	1.74
3	C1-C2-O3-C4 7°; C2-O3-C4-C5 -81°; O3-C4-C5-C6 -7°; C5-C6-C7-F8 -123°; O3-C4-C10-C11 71°	3.14
4	C1-C2-O3-C4 -176°; C2-O3-C4-C5 -169°; O3-C4-C5-C6 -134°; C5-C6-C7-F8 -123°; O3-C4-C10-C11 39°	5.12
5	C1-C2-O3-C4 1°; C2-O3-C4-C5 -79°; O3-C4-C5-C6 -135°; C5-C6-C7-F8 -124°; O3-C4-C10-C11 -137°	5.62

## C=CO[C@H](/C=C\C(F)F)c1cccs1

conformer	shape	relative energy (kJ/mol)
1	C1-C2-O3-C4 -4°; C2-O3-C4-C5 -164°; O3-C4-C5-C6 133°; C5-C6-C7-F8 -148°; O3-C4-C10-C11 -153°	0.00
2	C1-C2-O3-C4 -2°; C2-O3-C4-C5 -72°; O3-C4-C5-C6 157°; C5-C6-C7-F8 -63°; O3-C4-C10-C11 -126°	2.41
3	C1-C2-O3-C4 4°; C2-O3-C4-C5 -76°; O3-C4-C5-C6 -30°; C5-C6-C7-F8 -134°; O3-C4-C10-C11 -88°	2.93
4	C1-C2-O3-C4 -4°; C2-O3-C4-C5 -163°; O3-C4-C5-C6 -3°; C5-C6-C7-F8 115°; O3-C4-C10-C11 35°	4.91
5	C1-C2-O3-C4 -158°; C2-O3-C4-C5 -164°; O3-C4-C5-C6 46°; C5-C6-C7-F8 169°; O3-C4-C10-C11 -124°	7.33

## C=CO[C@H](/C=C/C(N)=O)C(=O)O

conformer	shape	relative energy (kJ/mol)
1	C1-C2-O3-C4 0°; C2-O3-C4-C5 -168°; O3-C4-C5-C6 -4°; C5-C6-C7-N8 179°; C6-C7-N8-H19 -177°	0.00
2	C1-C2-O3-C4 0°; C2-O3-C4-C5 -172°; O3-C4-C5-C6 140°; C5-C6-C7-N8 180°; C6-C7-N8-H19 180°	3.77
3	C1-C2-O3-C4 11°; C2-O3-C4-C5 -85°; O3-C4-C5-C6 -1°; C5-C6-C7-N8 175°; C6-C7-N8-H19 -174°	4.15
4	C1-C2-O3-C4 8°; C2-O3-C4-C5 -82°; O3-C4-C5-C6 -9°; C5-C6-C7-N8 178°; C6-C7-N8-H19 -177°	4.77
5	C1-C2-O3-C4 -6°; C2-O3-C4-C5 -162°; O3-C4-C5-C6 -139°; C5-C6-C7-N8 -179°; C6-C7-N8-H19 -2°	5.11